Tautomers, calculated (isolated molecules, 298.15 K, from a machine-learned potential, ±1.5 kJ/mol)

| tautomer A | tautomer B | ΔH (A to B) (kJ/mol) | ΔG (A to B) (kJ/mol) | B at equilibrium (%) |
| --- | --- | --- | --- | --- |
| CCCCCC=O | CCCCC=CO | 37.1 | 36.7 | <1 |
| N#CC=C(O)CCO | N#CCC(O)=CCO | 20.3 | 17.1 | <1 |
| N#CC=C(O)CCO | N#CCC(=O)CCO | -14.3 | -17.1 | >99 |
| COC(=O)C(Cl)CO | COC(O)=C(Cl)CO | 108.7 | 107.4 | <1 |
| C=CC(F)C=O | C=CC(F)=CO | 5.2 | 8.3 | 3 |
| CCC1CC(=O)N(S)C1 | CCC1C=C(O)N(S)C1 | 88.9 | 93.4 | <1 |
| C=Cc1c[nH]c(C)n1 | CC=C1C=NC(C)=N1 | 35.2 | 35.8 | <1 |
| C=Cc1c[nH]c(C)n1 | C=Cc1cnc(C)[nH]1 | 0.5 | 0.2 | 48 |
| C=Cc1c[nH]c(C)n1 | C=CC1=CNC(=C)N1 | 107.7 | 110.0 | <1 |